**Isomers, computed (isolated molecules, 298.15 K)**

C10H13N3O3 (±0.3 kcal/mol):

isomer,ΔH relative to the lowest isomer listed (kcal/mol)
O=[N+]([O-])[C@@H]1CCCC[C@H]1Oc1cccnn1,1.1
O=[N+]([O-])[C@@H]1CCCC[C@@H]1Oc1cccnn1,0.0

C13H21N3O2 (±0.8 kcal/mol):

isomer,ΔH relative to the lowest isomer listed (kcal/mol)
CO[C@@H]1CN[C@@H](Oc2cc(C(C)(C)C)cnn2)C1,0.0
CO[C@@H]1NCC[C@@H](OCc2ccccc2)[C@@H]1NN,8.9

C17H25N3O (±0.3 kcal/mol):

isomer,ΔH relative to the lowest isomer listed (kcal/mol)
NC(=O)[C@@H]1NCCCC[C@@H]1CC[C@@H]1CCc2ncccc21,0.0
NC(=O)[C@@H]1NCCCC[C@H]1CC[C@@H]1CCc2ncccc21,0.3
NC(=O)[C@@H]1NCCCC[C@H]1CC[C@H]1CCc2ncccc21,1.0
NC(=O)[C@@H]1NCCCC[C@@H]1CC[C@H]1CCc2ncccc21,0.4